**Calculated conformers (isolated molecules, atoms numbered as in the SMILES, hydrogens last, ±0.1 kcal/mol)**

Cc1cnc2ccccc2c1N(CF)[C@H]1CCCOC1

conformer,shape,ΔE (kcal/mol)
1,C10-C11-N12-C13 -85°; C11-N12-C13-F14 -82°; C11-N12-C15-C16 -170°; N12 on C15 equatorial,0.00
2,C10-C11-N12-C13 -77°; C11-N12-C13-F14 -84°; C11-N12-C15-C16 131°; N12 on C15 equatorial,0.48
3,C10-C11-N12-C13 -85°; C11-N12-C13-F14 -84°; C11-N12-C15-C16 -167°; N12 on C15 axial,0.79
4,C10-C11-N12-C13 -82°; C11-N12-C13-F14 -96°; C11-N12-C15-C16 0°; N12 on C15 equatorial,1.44

NC[C@H](Nc1ccc(F)cc1)C(=O)O

conformer,shape,ΔE (kcal/mol)
1,H15-N1-C2-C3 -75°; N1-C2-C3-N4 -54°; C2-C3-N4-C5 155°; C3-N4-C5-C6 29°; C2-C3-C12-O13 -78°; hydrogen bond N4-H···N1 2.22 Å,0.00
2,H15-N1-C2-C3 -172°; N1-C2-C3-N4 52°; C2-C3-N4-C5 -176°; C3-N4-C5-C6 -23°; C2-C3-C12-O13 81°,0.83
3,H15-N1-C2-C3 176°; N1-C2-C3-N4 59°; C2-C3-N4-C5 85°; C3-N4-C5-C6 170°; C2-C3-C12-O13 -153°; hydrogen bond O14-H···N1 1.73 Å,2.47
4,H15-N1-C2-C3 62°; N1-C2-C3-N4 -176°; C2-C3-N4-C5 152°; C3-N4-C5-C6 29°; C2-C3-C12-O13 -77°,2.65
5,H15-N1-C2-C3 83°; N1-C2-C3-N4 -53°; C2-C3-N4-C5 -44°; C3-N4-C5-C6 -44°; C2-C3-C12-O13 -28°,2.73

C#C[C@H]1CCC[C@](/N=C/c2ccncc2C)(C(F)(F)F)C1

conformer,shape,ΔE (kcal/mol)
1,C6-C7-N8-C9 132°; N8-C9-C10-C11 0°; C6-C7-C17-F18 55°; C2 on C3 equatorial; N8 on C7 equatorial; C17 on C7 axial,0.00
2,C6-C7-N8-C9 -12°; N8-C9-C10-C11 -2°; C6-C7-C17-F18 -179°; C2 on C3 equatorial; N8 on C7 equatorial; C17 on C7 axial,0.28
3,C6-C7-N8-C9 -10°; N8-C9-C10-C11 -178°; C6-C7-C17-F18 -58°; C2 on C3 equatorial; N8 on C7 equatorial; C17 on C7 axial,0.30
4,C6-C7-N8-C9 157°; N8-C9-C10-C11 0°; C6-C7-C17-F18 -66°,3.20
5,C6-C7-N8-C9 -120°; N8-C9-C10-C11 4°; C6-C7-C17-F18 -63°,3.40

C#C[C@H]1CCC[C@](/N=C\c2ccncc2C)(C(F)(F)F)C1

conformer,shape,ΔE (kcal/mol)
1,C6-C7-N8-C9 138°; N8-C9-C10-C11 79°; C6-C7-C17-F18 175°; C2 on C3 equatorial; N8 on C7 equatorial; C17 on C7 axial,0.00
2,C6-C7-N8-C9 75°; N8-C9-C10-C11 -84°; C6-C7-C17-F18 177°; C2 on C3 equatorial; N8 on C7 equatorial; C17 on C7 axial,0.00
3,C6-C7-N8-C9 -18°; N8-C9-C10-C11 -80°; C6-C7-C17-F18 -177°; C2 on C3 equatorial; N8 on C7 equatorial; C17 on C7 axial,0.24
4,C6-C7-N8-C9 168°; N8-C9-C10-C11 -78°; C6-C7-C17-F18 63°; C2 on C3 equatorial; N8 on C7 equatorial; C17 on C7 axial,1.53

C#C[C@H]1CCC[C@@](/N=C/c2ccncc2C)(C(F)(F)F)C1

conformer,shape,ΔE (kcal/mol)
1,C6-C7-N8-C9 -161°; N8-C9-C10-C11 -3°; C6-C7-C17-F18 179°; C2 on C3 equatorial; N8 on C7 axial; C17 on C7 equatorial,0.00
2,C6-C7-N8-C9 36°; N8-C9-C10-C11 -2°; C6-C7-C17-F18 -60°; C2 on C3 equatorial; N8 on C7 axial; C17 on C7 equatorial,0.07
3,C6-C7-N8-C9 -151°; N8-C9-C10-C11 -174°; C6-C7-C17-F18 -179°; C2 on C3 equatorial; N8 on C7 axial; C17 on C7 equatorial,0.13
4,C6-C7-N8-C9 30°; N8-C9-C10-C11 177°; C6-C7-C17-F18 59°; C2 on C3 equatorial; N8 on C7 axial; C17 on C7 equatorial,0.15
5,C6-C7-N8-C9 124°; N8-C9-C10-C11 11°; C6-C7-C17-F18 178°; C2 on C3 equatorial; N8 on C7 axial; C17 on C7 equatorial,0.27

C#C[C@H]1CCC[C@@](/N=C\c2ccncc2C)(C(F)(F)F)C1

conformer,shape,ΔE (kcal/mol)
1,C6-C7-N8-C9 -142°; N8-C9-C10-C11 -65°; C6-C7-C17-F18 -57°; C2 on C3 equatorial; N8 on C7 axial; C17 on C7 equatorial,0.00
2,C6-C7-N8-C9 51°; N8-C9-C10-C11 -78°; C6-C7-C17-F18 63°; C2 on C3 equatorial; N8 on C7 axial; C17 on C7 equatorial,0.95
3,C6-C7-N8-C9 21°; N8-C9-C10-C11 76°; C6-C7-C17-F18 -67°,5.14
4,C6-C7-N8-C9 -63°; N8-C9-C10-C11 -81°; C6-C7-C17-F18 -56°,5.34
5,C6-C7-N8-C9 -81°; N8-C9-C10-C11 81°; C6-C7-C17-F18 -175°,5.44